Calculated reaction energies (isolated molecules, 298.15 K, ±0.03 eV)

| reaction | heat of reaction (eV) | ΔG (eV) | log10 K |
| --- | --- | --- | --- |
| C=CCNC(=O)NCC(N)=O → C#CCNC(=O)NCC(N)=O + [H][H] | 1.860 | 1.450 | -24.5 |
| C#CC(Cl)NC(=O)NCC(N)=O + Cl → C#CCNC(=O)NCC(N)=O + ClCl | 1.234 | 1.250 | -21.1 |
| C#CCN + NC(=O)CNC(=O)O → C#CCNC(=O)NCC(N)=O + O | -0.119 | -0.050 | 0.9 |
| C#CCNC(=O)O + NCC(N)=O → C#CCNC(=O)NCC(N)=O + O | -0.165 | -0.056 | 0.9 |
| COc1cnc(Cl)cc1OC(F)(F)F + Cl → COc1cnccc1OC(F)(F)F + ClCl | 1.283 | 1.254 | -21.2 |
| COc1cncc(Cl)c1OC(F)(F)F + Cl → COc1cnccc1OC(F)(F)F + ClCl | 1.107 | 1.073 | -18.1 |
| COc1cncc([N+](=O)[O-])c1OC(F)(F)F + O → COc1cnccc1OC(F)(F)F + O[N+](=O)[O-] | 0.903 | 0.838 | -14.2 |
| FC(F)(F)Oc1ccncc1OCCl + Cl → COc1cnccc1OC(F)(F)F + ClCl | 1.258 | 1.218 | -20.6 |